## Bond dissociation enthalpy by substituent, computed (gas phase, 298.15 K, ±0.5 kcal/mol)

| substituent | molecule | product | bond dissociation enthalpy (kcal/mol) |
| --- | --- | --- | --- |
| silyl | C=C(C)CC(O)([SiH3])C#N | C=C(C)C[C]([SiH3])C#N + [OH] | 80.5 |
| H | C=C(C)CC(O)C#N | C=C(C)C[CH]C#N + [OH] | 85.7 |
| methylsulfonyl | C=C(C)CC(O)(C#N)S(C)(=O)=O | C=C(C)C[C](C#N)S(C)(=O)=O + [OH] | 86.6 |
| methylthio | C=C(C)CC(O)(C#N)SC | C=C(C)C[C](C#N)SC + [OH] | 77.7 |
| nitro | C=C(C)CC(O)(C#N)[N+](=O)[O-] | C=C(C)C[C](C#N)[N+](=O)[O-] + [OH] | 87.6 |

| substituent | molecule | product | bond dissociation enthalpy (kcal/mol) |
| --- | --- | --- | --- |
| methylthio | CSCC(=O)NCC#N | [CH2]SC + N#CCN[C]=O | 83.5 |
| hydroxymethyl | N#CCNC(=O)CCO | N#CCN[C]=O + [CH2]CO | 91.9 |
| ethyl | CCCC(=O)NCC#N | [CH2]CC + N#CCN[C]=O | 89.7 |
| acetoxy | CC(=O)OCC(=O)NCC#N | [CH2]OC(C)=O + N#CCN[C]=O | 87.7 |
| nitro | N#CCNC(=O)C[N+](=O)[O-] | N#CCN[C]=O + [CH2][N+](=O)[O-] | 86.0 |

| substituent | molecule | product | bond dissociation enthalpy (kcal/mol) |
| --- | --- | --- | --- |
| chloro | ClC1CCNC1 | ClC1[CH]NCC1 + [H] | 85.8 |
| benzyl | c1ccc(CC2CCNC2)cc1 | [CH]1NCCC1Cc1ccccc1 + [H] | 90.4 |
| cyano | N#CC1CCNC1 | N#CC1[CH]NCC1 + [H] | 91.2 |
| bromo | BrC1CCNC1 | BrC1[CH]NCC1 + [H] | 83.3 |
| mercapto | SC1CCNC1 | SC1[CH]NCC1 + [H] | 88.7 |